# Heats of reaction, calculated (gas phase, 298.15 K, ±0.6 kcal/mol)

reaction: type; reaction enthalpy (kcal/mol); ΔG (kcal/mol)
COC(C)(O)[SiH3] + ClCl = CC(O)([SiH3])OCCl + Cl: chlorination of a saturated carbon; -30.8; -30.2
COC(C)(O)[SiH3] + C = CC + COC(O)[SiH3]: exchange of groups with methane; 7.0; 5.6
NC(=O)c1ncn[nH]1 + O = N + O=C(O)c1ncn[nH]1: hydrolysis of the C(=O)-N bond; 5.9; 6.2
NC(=O)c1ncn[nH]1 + C = Cc1ncn[nH]1 + NC=O: exchange of groups with methane; 9.6; 6.4
O=C(O)CC=CC1CC1 + O = O=C(O)CC(O)CC1CC1: addition of water to the C=C bond; -12.9; -0.9
O=C(O)CC=CC1CC1 + Br = O=C(O)CC(Br)CC1CC1: addition of hydrogen bromide to the C=C bond; -18.0; -6.8
C#CC1CCCC1SC + ClCl = C#CC1C(Cl)CCC1SC + Cl: chlorination of a saturated carbon; -30.2; -29.4
C#CC1CCCC1SC + ClCl = C#CC1CCCC1SCCl + Cl: chlorination of a saturated carbon; -28.0; -27.5
c1scc2c1CCSC2 + ClCl = Clc1scc2c1CCSC2 + Cl: chlorination of the aromatic ring; -26.6; -26.2
c1scc2c1CCSC2 + ClCl = ClC1Cc2cscc2CS1 + Cl: chlorination of a saturated carbon; -27.8; -27.3
CSCC(=O)OCBr + C = CCSC + O=COCBr: exchange of groups with methane; 11.0; 8.3
CSCC(=O)OCBr + Cl = CSCC(=O)OCCl + Br: exchange of bromine for chlorine; 1.6; 1.4
ON=Cc1cnon1 + [H][H] = ONCc1cnon1: hydrogenation of the C=N bond; -13.4; -5.1
CCC(Cl)=C=O + C = CC + CC(Cl)=C=O: exchange of groups with methane; 3.1; 2.3
CCC(Cl)=C=O + ClCl = CC(Cl)C(Cl)=C=O + Cl: chlorination of a saturated carbon; -29.2; -28.5